**Deprotonation enthalpies, computed (isolated molecules, 298.15 K, ±0.02 eV)**

CC(C)CCS(C)(=O)=O

ion formed,atom,deprotonation enthalpy (eV)
[CH2-]S(=O)(=O)CCC(C)C,C,15.900
CC(C)C[CH-]S(C)(=O)=O,C,15.924

O=[N+]([O-])NC=CBr

ion formed,atom,deprotonation enthalpy (eV)
O=[N+]([O-])[N-]C=CBr,N,14.231

C=CCOC(=O)C(N)S

ion formed,atom,deprotonation enthalpy (eV)
C=CCOC(=O)C(N)[S-],S,14.836
C=CCOC(=O)[C-](N)S,C,15.658

ON=Cc1ccn[nH]1

ion formed,atom,deprotonation enthalpy (eV)
[O-]N=Cc1ccn[nH]1,O,14.897
ON=Cc1ccn[n-]1,N,15.004

NN1CCC(F)C1

ion formed,atom,deprotonation enthalpy (eV)
[NH-]N1CCC(F)C1,N,16.789

O=CCS(=O)(=O)NCS

ion formed,atom,deprotonation enthalpy (eV)
O=CCS(=O)(=O)NC[S-],S,14.294
O=C[CH-]S(=O)(=O)NCS,C,14.323
O=CCS(=O)(=O)[N-]CS,N,14.376

COC(C)CCO

ion formed,atom,deprotonation enthalpy (eV)
COC(C)CC[O-],O,16.270

CP(C)CC(=O)C=CO

ion formed,atom,deprotonation enthalpy (eV)
CP(C)CC(=O)C=C[O-],O,14.681
CP(C)[CH-]C(=O)C=CO,C,15.077

OCCC(F)(F)F

ion formed,atom,deprotonation enthalpy (eV)
[O-]CCC(F)(F)F,O,15.952